# Conformers of C1C[C@@H]2CCNC[C@H]2CN1 (computed, gas phase, atoms numbered as in the SMILES, hydrogens last, machine-learned potential, ±0.1 kcal/mol)

| conformer | shape | ΔE (kcal/mol) |
| --- | --- | --- |
| 1 | C4 on C3 equatorial; C7 on C8 equatorial; C2 on C3 equatorial; C9 on C8 equatorial | 0.00 |
| 2 | differs in other angles | 5.62 |
| 3 | differs in other angles | 5.69 |
| 4 | differs in other angles | 6.36 |